## Bond strengths (calculated, isolated molecules, 298.15 K, ±0.6 kcal/mol)

### CS(=O)(=O)CNC(=O)OCS(C)(=O)=O

| bond | radicals formed | bond dissociation enthalpy (kcal/mol) |
| --- | --- | --- |
| C-S | methyl radical, [CH3] + CS(=O)(=O)COC(=O)NC[S](=O)=O | 74.7 |
| C-S | C[S](=O)=O + [CH2]NC(=O)OCS(C)(=O)=O | 67.2 |
| C-N | [CH2]S(C)(=O)=O + CS(=O)(=O)COC([NH])=O | 102.0 |
| C-N | CS(=O)(=O)C[NH] + CS(=O)(=O)CO[C]=O | 106.1 |
| C-O | CS(=O)(=O)CN[C]=O + CS(=O)(=O)C[O] | 102.4 |
| C-O | CS(=O)(=O)CNC([O])=O + [CH2]S(C)(=O)=O | 91.2 |
| C-S | [CH2]OC(=O)NCS(C)(=O)=O + C[S](=O)=O | 69.0 |
| C-S | CS(=O)(=O)CNC(=O)OC[S](=O)=O + methyl radical, [CH3] | 72.6 |
| C-H | [CH2]S(=O)(=O)CNC(=O)OCS(C)(=O)=O + hydrogen atom, [H] | 104.9 |
| C-H | CS(=O)(=O)[CH]NC(=O)OCS(C)(=O)=O + hydrogen atom, [H] | 96.3 |
| N-H | CS(=O)(=O)C[N]C(=O)OCS(C)(=O)=O + hydrogen atom, [H] | 111.0 |
| C-H | CS(=O)(=O)[CH]OC(=O)NCS(C)(=O)=O + hydrogen atom, [H] | 101.7 |
| C-H | [CH2]S(=O)(=O)COC(=O)NCS(C)(=O)=O + hydrogen atom, [H] | 105.0 |

### CC(=O)NN1CCC(c2ccccc2)CC1=O

| bond | radicals formed | bond dissociation enthalpy (kcal/mol) |
| --- | --- | --- |
| C-C | methyl radical, [CH3] + O=[C]NN1CCC(c2ccccc2)CC1=O | 89.6 |
| C-N | acetyl radical, C[C]=O + [NH]N1CCC(c2ccccc2)CC1=O | 75.9 |
| N-N | CC([NH])=O + O=C1CC(c2ccccc2)CC[N]1 | 81.9 |
| C-C | CC(=O)NN1CC[CH]CC1=O + phenyl radical, [c]1ccccc1 | 102.2 |
| C-H | [CH2]C(=O)NN1CCC(c2ccccc2)CC1=O + hydrogen atom, [H] | 98.4 |
| N-H | CC(=O)[N]N1CCC(c2ccccc2)CC1=O + hydrogen atom, [H] | 94.1 |
| C-H | CC(=O)NN1[CH]CC(c2ccccc2)CC1=O + hydrogen atom, [H] | 93.3 |
| C-H | CC(=O)NN1C[CH]C(c2ccccc2)CC1=O + hydrogen atom, [H] | 100.1 |
| C-H | CC(=O)NN1CC[C](c2ccccc2)CC1=O + hydrogen atom, [H] | 87.8 |
| C-H | CC(=O)NN1CCC(c2[c]cccc2)CC1=O + hydrogen atom, [H] | 111.8 |
| C-H | CC(=O)NN1CCC(c2c[c]ccc2)CC1=O + hydrogen atom, [H] | 112.5 |
| C-H | CC(=O)NN1CCC(c2cc[c]cc2)CC1=O + hydrogen atom, [H] | 113.0 |
| C-H | CC(=O)NN1CCC(c2ccccc2)[CH]C1=O + hydrogen atom, [H] | 93.7 |